Heats of reaction, calculated (isolated molecules, 298.15 K, ±0.4 to 0.9 kcal/mol)

reaction	ΔH (kcal/mol)	Gibbs energy of reaction (kcal/mol)
COC(=O)CC(=C=O)c1ccccc1 + O[N+](=O)[O-] = COC(=O)CC(=C=O)c1ccccc1[N+](=O)[O-] + O	-25.3	-23.6
COC(=O)CC(=C=O)c1ccccc1 + C = CCC(=O)OC + O=C=Cc1ccccc1	1.3	-1.6
COC(=O)CC(=C=O)c1ccccc1 + ClCl = COC(=O)C(Cl)C(=C=O)c1ccccc1 + Cl	-24.6	-23.8
COC(=O)CC(=C=O)c1ccccc1 + ClCl = COC(=O)CC(=C=O)c1cccc(Cl)c1 + Cl	-29.3	-28.7
CCC1CN1 + ClCl = ClCCC1CN1 + Cl	-29.4	-28.9
CCC1CN1 + ClCl = CCC1(Cl)CN1 + Cl	-31.9	-31.2
CCC1CN1 + C = CC + CC1CN1	2.9	2.1
NCc1cscc1C(=O)O + ClCl = NCc1c(C(=O)O)csc1Cl + Cl	-25.5	-25.0
NCc1cscc1C(=O)O + ClCl = NC(Cl)c1cscc1C(=O)O + Cl	-32.1	-31.9
NCc1cscc1C(=O)O + CN = CNC(=O)c1cscc1CN + O	-7.8	-7.2
NCc1cscc1C(=O)O + O[N+](=O)[O-] = NCc1c(C(=O)O)csc1[N+](=O)[O-] + O	-24.1	-22.8
O=C(C=CC(O)C1CC1)[N+](=O)[O-] + C = CC1CC1 + O=C(C=CCO)[N+](=O)[O-]	7.6	5.1
O=C(C=CC(O)C1CC1)[N+](=O)[O-] + O = O=C(O)C=CC(O)C1CC1 + O=[NH+][O-]	-9.6	-10.3
O=C(C=CC(O)C1CC1)[N+](=O)[O-] + C = C=CC(O)C1CC1 + CC(=O)[N+](=O)[O-]	5.8	3.3
O=C(C=CC(O)C1CC1)[N+](=O)[O-] + Cl = O=C(C(Cl)CC(O)C1CC1)[N+](=O)[O-]	-10.4	1.3